## Enthalpies of isomers, computed (isolated molecules, 298.15 K, ±0.2 kcal/mol)

### C8H16O4SSi

isomer: enthalpy above the lowest of these (kcal/mol)
- C[Si](C)(C)[C@H]1COC(=O)[C@H]1S(C)(=O)=O: 0.9
- C[Si](C)(C)[C@H]1COC(=O)[C@@H]1S(C)(=O)=O: 0.0

### C7H12N2O

- C=C(C)[C@H]1NC(=O)[C@H]1CN: 1.8
- C=C(C)[C@H]1NC(=O)[C@@H]1CN: 0.0